# Computed electron affinities of radicals (isolated molecules, 298.15 K, machine-learned potential, ±0.7 kcal/mol)

radical: anion; electron affinity (kcal/mol)
[CH2]C(=O)Nc1cc(C=O)cc(-c2ccccc2)c1: [CH2-]C(=O)Nc1cc(C=O)cc(-c2ccccc2)c1; 52.3
CC(=O)[N]c1cc(C=O)cc(-c2ccccc2)c1: CC(=O)[N-]c1cc(C=O)cc(-c2ccccc2)c1; 71.7